**Isomers of C8H5ClF3NO2, computed (gas phase, 298.15 K, from a machine-learned potential, ±0.7 kcal/mol)**

isomer: ΔH relative to the lowest isomer listed (kcal/mol)
- O=C(O)N(c1ccc(Cl)cc1)C(F)(F)F: 0.0
- CC(=O)c1cncc(Cl)c1OC(F)(F)F: 25.2
- O=C(O)N(Cl)c1ccc(C(F)(F)F)cc1: 25.2